# Bond strengths (calculated, isolated molecules, 298.15 K, ±2 kJ/mol)

## COC(=O)c1cccc(C(C)=O)c1S

bond: radicals formed; bond dissociation enthalpy (kJ/mol)
C-O: [CH3] + CC(=O)c1cccc(C([O])=O)c1S; 350
C-O: C[O] + CC(=O)c1cccc([C]=O)c1S; 405
C-C: CO[C]=O + CC(=O)c1ccc[c]c1S; 431
C-C: COC(=O)c1ccc[c]c1S + C[C]=O; 388
C-C: COC(=O)c1cccc([C]=O)c1S + [CH3]; 339
C-S: COC(=O)c1[c]c(C(C)=O)ccc1 + [SH]; 341
C-H: [CH2]OC(=O)c1cccc(C(C)=O)c1S + [H]; 416
C-H: COC(=O)c1[c]ccc(C(C)=O)c1S + [H]; 471
C-H: COC(=O)c1c[c]cc(C(C)=O)c1S + [H]; 476
C-H: COC(=O)c1cc[c]c(C(C)=O)c1S + [H]; 461
C-H: [CH2]C(=O)c1cccc(C(=O)OC)c1S + [H]; 396
S-H: COC(=O)c1cccc(C(C)=O)c1[S] + [H]; 332

## COC(=O)c1cccc(C(C)C)c1OC

C-O: [CH3] + COc1c(C([O])=O)cccc1C(C)C; 359
C-O: C[O] + COc1c([C]=O)cccc1C(C)C; 412
C-C: CO[C]=O + COc1[c]cccc1C(C)C; 426
C-C: COC(=O)c1ccc[c]c1OC + C[CH]C; 414
C-C: C[CH]c1cccc(C(=O)OC)c1OC + [CH3]; 321
C-O: COC(=O)c1[c]c(C(C)C)ccc1 + C[O]; 402
C-O: COC(=O)c1cccc(C(C)C)c1[O] + [CH3]; 260
C-H: [CH2]OC(=O)c1cccc(C(C)C)c1OC + [H]; 415
C-H: COC(=O)c1[c]ccc(C(C)C)c1OC + [H]; 475
C-H: COC(=O)c1c[c]cc(C(C)C)c1OC + [H]; 473
C-H: COC(=O)c1cc[c]c(C(C)C)c1OC + [H]; 467
C-H: COC(=O)c1cccc([C](C)C)c1OC + [H]; 373
C-H: [CH2]C(C)c1cccc(C(=O)OC)c1OC + [H]; 424
C-H: [CH2]Oc1c(C(=O)OC)cccc1C(C)C + [H]; 409